A distorted molecule, computed positions (bohr), displacements from the relaxed shape (bohr), forces (hartree/bohr, ±0.00018) and work on the way back, half of force times distance (hartree). Atoms in the order of the SMILES, hydrogens last

## C=CC[C@H](CC=O)C1CCC1

C1: at (-5.157, 3.367, -1.543); moved by (0.021, -0.194, 0.024); force (-0.0866, 0.1717, 0.0424); work (0.0171)
C2: at (-2.938, 3.069, -1.875); moved by (-0.179, 0.194, -0.147); force (0.2265, -0.1193, -0.0246); work (0.0300)
C3: at (-1.792, 0.054, -2.380); moved by (0.102, -0.201, -0.026); force (-0.0485, 0.0854, 0.0320); work (0.0115)
C4: at (-0.414, -1.045, -0.120); moved by (0.035, 0.012, 0.079); force (-0.0627, -0.0706, -0.0354); work (0.0029)
C5: at (-1.920, -1.410, 2.282); moved by (0.108, -0.131, 0.086); force (-0.1483, 0.1174, -0.1697); work (0.0230)
C6: at (-4.309, -3.106, 1.948); moved by (-0.033, -0.107, -0.059); force (-0.0009, 0.0063, 0.0110); work (0.0006)
O7: at (-4.747, -4.568, 0.222); moved by (0.017, -0.243, 0.007); force (0.0100, 0.0192, 0.0153); work (0.0022)
C8: at (1.784, 0.240, 0.453); moved by (-0.251, -0.013, 0.077); force (0.1402, 0.0230, 0.0171); work (0.0171)
C9: at (4.000, -1.212, 2.281); moved by (0.017, -0.092, 0.212); force (-0.0195, 0.0055, -0.0650); work (0.0073)
C10: at (6.086, -0.073, 0.320); moved by (-0.004, -0.007, -0.026); force (-0.1925, 0.1066, 0.0692); work (0.0009)
C11: at (3.949, 0.431, -1.648); moved by (-0.123, 0.064, 0.066); force (0.0065, -0.0226, -0.0116); work (0.0015)
H12: at (-5.806, 5.295, -1.131); moved by (-0.087, -0.181, -0.016); force (-0.0013, -0.0032, 0.0009); work (-0.0003)
H13: at (-6.499, 2.247, -1.686); moved by (0.180, 0.035, 0.227); force (-0.1172, -0.1147, -0.0148); work (0.0142)
H14: at (-1.344, 4.290, -1.586); moved by (-0.033, 0.004, -0.200); force (-0.0048, 0.0147, -0.0025); work (-0.0004)
H15: at (-3.398, -1.028, -2.899); moved by (0.120, -0.128, -0.027); force (-0.0140, -0.0125, -0.0032); work (0.0000)
H16: at (-0.704, 0.392, -3.991); moved by (-0.060, 0.069, 0.004); force (0.0283, -0.0070, -0.0219); work (0.0011)
H17: at (-0.173, -2.962, -1.011); moved by (-0.158, 0.009, -0.159); force (0.0169, 0.0066, 0.0185); work (0.0028)
H18: at (-2.502, 0.844, 2.758); moved by (0.206, 0.273, -0.058); force (0.0016, -0.0621, -0.0048); work (0.0082)
H19: at (-1.064, -1.940, 3.672); moved by (-0.185, 0.062, -0.090); force (0.1079, -0.0657, 0.1592); work (0.0192)
H20: at (-5.671, -2.940, 3.592); moved by (-0.154, 0.080, -0.098); force (0.0078, -0.0033, -0.0128); work (0.0001)
H21: at (1.567, 2.078, 1.299); moved by (-0.127, -0.072, 0.176); force (-0.0091, 0.0103, 0.0009); work (-0.0003)
H22: at (3.543, -3.223, 1.853); moved by (-0.261, -0.060, -0.009); force (0.0134, 0.0098, 0.0078); work (0.0021)
H23: at (4.104, -0.862, 4.289); moved by (0.057, -0.216, 0.219); force (0.0007, 0.0042, 0.0021); work (0.0002)
H24: at (6.729, 1.734, 1.013); moved by (-0.086, 0.013, -0.054); force (0.0031, 0.0049, 0.0056); work (0.0003)
H25: at (7.417, -1.044, -0.147); moved by (-0.256, 0.253, -0.046); force (0.1557, -0.1195, -0.0540); work (0.0338)
H26: at (4.251, 2.079, -2.871); moved by (0.049, 0.007, -0.012); force (-0.0085, 0.0062, 0.0122); work (0.0003)
H27: at (3.865, -1.106, -3.154); moved by (-0.052, 0.162, -0.193); force (-0.0048, 0.0087, 0.0260); work (0.0017)

Sum of the work: 0.1970 hartree. Energy above the relaxed shape: 0.1875 hartree